Computed reaction enthalpies from bond strengths (gas phase, 298.15 K, bond dissociation enthalpies in kJ/mol, ±2 kJ/mol)

CN(C)CC(=O)Nc1ccccc1 + S -> Sc1ccccc1 + CN(C)CC(N)=O
Broken: C-N in CN(C)CC(=O)Nc1ccccc1 479.4, S-H in S 380.5
Formed: C-S in Sc1ccccc1 366.4, N-H in CN(C)CC(N)=O 483.4
ΔH = 859.9 - 849.8 = 10.1 kJ/mol

CS(=O)(=O)C1CCCC([N+](=O)[O-])N1 + O -> CS(=O)(=O)O + O=[N+]([O-])C1CCCCN1
Broken: S-C in CS(=O)(=O)C1CCCC([N+](=O)[O-])N1 264.7, O-H in O 496.4
Formed: S-O in CS(=O)(=O)O 378.3, C-H in O=[N+]([O-])C1CCCCN1 392.8
ΔH = 761.1 - 771.1 = -10.0 kJ/mol